# Effects of one substituent (calculated, isolated molecules, 298.15 K, from a machine-learned potential, ±0.5 kcal/mol)

## Bond dissociation enthalpy

{"substituent": "2-oxopropyl", "molecule": "CC(=O)CCC(=O)C(=O)CC(C)=O", "product": "CC(=O)[CH]C(=O)C(=O)CCC(C)=O + [H]", "bond_dissociation_enthalpy_kcal_per_mol": 91.3}
{"substituent": "H", "molecule": "CC(=O)CC(=O)C(C)=O", "product": "CC(=O)[CH]C(=O)C(C)=O + [H]", "bond_dissociation_enthalpy_kcal_per_mol": 92.4}
{"substituent": "nitro", "molecule": "CC(=O)CC(=O)C(=O)C[N+](=O)[O-]", "product": "CC(=O)[CH]C(=O)C(=O)C[N+](=O)[O-] + [H]", "bond_dissociation_enthalpy_kcal_per_mol": 92.5}
{"substituent": "chloro", "molecule": "CC(=O)CC(=O)C(=O)CCl", "product": "CC(=O)[CH]C(=O)C(=O)CCl + [H]", "bond_dissociation_enthalpy_kcal_per_mol": 92.9}
{"substituent": "amino", "molecule": "CC(=O)CC(=O)C(=O)CN", "product": "CC(=O)[CH]C(=O)C(=O)CN + [H]", "bond_dissociation_enthalpy_kcal_per_mol": 93.0}
{"substituent": "chloromethyl", "molecule": "CC(=O)CC(=O)C(=O)CCCl", "product": "CC(=O)[CH]C(=O)C(=O)CCCl + [H]", "bond_dissociation_enthalpy_kcal_per_mol": 93.1}
{"substituent": "2-hydroxyethyl", "molecule": "CC(=O)CC(=O)C(=O)CCCO", "product": "CC(=O)[CH]C(=O)C(=O)CCCO + [H]", "bond_dissociation_enthalpy_kcal_per_mol": 93.2}
{"substituent": "4-cyanophenyl", "molecule": "CC(=O)CC(=O)C(=O)Cc1ccc(C#N)cc1", "product": "CC(=O)[CH]C(=O)C(=O)Cc1ccc(C#N)cc1 + [H]", "bond_dissociation_enthalpy_kcal_per_mol": 93.5}
{"substituent": "phenoxy", "molecule": "CC(=O)CC(=O)C(=O)COc1ccccc1", "product": "CC(=O)[CH]C(=O)C(=O)COc1ccccc1 + [H]", "bond_dissociation_enthalpy_kcal_per_mol": 93.8}

{"substituent": "dimethylamino", "molecule": "CN(C)c1csc(Cl)n1", "product": "CN(C)c1[c]sc(Cl)n1 + [H]", "bond_dissociation_enthalpy_kcal_per_mol": 110.0}
{"substituent": "cyclopropyl", "molecule": "Clc1nc(C2CC2)cs1", "product": "Clc1nc(C2CC2)[c]s1 + [H]", "bond_dissociation_enthalpy_kcal_per_mol": 116.5}
{"substituent": "phenyl", "molecule": "Clc1nc(-c2ccccc2)cs1", "product": "Clc1nc(-c2ccccc2)[c]s1 + [H]", "bond_dissociation_enthalpy_kcal_per_mol": 117.8}
{"substituent": "tert-butyl", "molecule": "CC(C)(C)c1csc(Cl)n1", "product": "CC(C)(C)c1[c]sc(Cl)n1 + [H]", "bond_dissociation_enthalpy_kcal_per_mol": 117.9}
{"substituent": "methyl", "molecule": "Cc1csc(Cl)n1", "product": "Cc1[c]sc(Cl)n1 + [H]", "bond_dissociation_enthalpy_kcal_per_mol": 118.3}
{"substituent": "ethyl", "molecule": "CCc1csc(Cl)n1", "product": "CCc1[c]sc(Cl)n1 + [H]", "bond_dissociation_enthalpy_kcal_per_mol": 118.3}
{"substituent": "isopropyl", "molecule": "CC(C)c1csc(Cl)n1", "product": "CC(C)c1[c]sc(Cl)n1 + [H]", "bond_dissociation_enthalpy_kcal_per_mol": 118.3}
{"substituent": "aminomethyl", "molecule": "NCc1csc(Cl)n1", "product": "NCc1[c]sc(Cl)n1 + [H]", "bond_dissociation_enthalpy_kcal_per_mol": 118.4}
{"substituent": "benzyl", "molecule": "Clc1nc(Cc2ccccc2)cs1", "product": "Clc1nc(Cc2ccccc2)[c]s1 + [H]", "bond_dissociation_enthalpy_kcal_per_mol": 118.4}
{"substituent": "vinyl", "molecule": "C=Cc1csc(Cl)n1", "product": "C=Cc1[c]sc(Cl)n1 + [H]", "bond_dissociation_enthalpy_kcal_per_mol": 118.5}
{"substituent": "acetoxy", "molecule": "CC(=O)Oc1csc(Cl)n1", "product": "CC(=O)Oc1[c]sc(Cl)n1 + [H]", "bond_dissociation_enthalpy_kcal_per_mol": 118.5}
{"substituent": "H", "molecule": "Clc1nccs1", "product": "Clc1nc[c]s1 + [H]", "bond_dissociation_enthalpy_kcal_per_mol": 118.5}
{"substituent": "hydroxymethyl", "molecule": "OCc1csc(Cl)n1", "product": "OCc1[c]sc(Cl)n1 + [H]", "bond_dissociation_enthalpy_kcal_per_mol": 118.7}
{"substituent": "amino", "molecule": "Nc1csc(Cl)n1", "product": "Nc1[c]sc(Cl)n1 + [H]", "bond_dissociation_enthalpy_kcal_per_mol": 119.2}
{"substituent": "ethynyl", "molecule": "C#Cc1csc(Cl)n1", "product": "C#Cc1[c]sc(Cl)n1 + [H]", "bond_dissociation_enthalpy_kcal_per_mol": 119.2}
{"substituent": "mercapto", "molecule": "Sc1csc(Cl)n1", "product": "Sc1[c]sc(Cl)n1 + [H]", "bond_dissociation_enthalpy_kcal_per_mol": 119.3}
{"substituent": "methylthio", "molecule": "CSc1csc(Cl)n1", "product": "CSc1[c]sc(Cl)n1 + [H]", "bond_dissociation_enthalpy_kcal_per_mol": 119.3}
{"substituent": "acetamido", "molecule": "CC(=O)Nc1csc(Cl)n1", "product": "CC(=O)Nc1[c]sc(Cl)n1 + [H]", "bond_dissociation_enthalpy_kcal_per_mol": 119.5}
{"substituent": "methoxy", "molecule": "COc1csc(Cl)n1", "product": "COc1[c]sc(Cl)n1 + [H]", "bond_dissociation_enthalpy_kcal_per_mol": 119.6}
{"substituent": "bromo", "molecule": "Clc1nc(Br)cs1", "product": "Clc1nc(Br)[c]s1 + [H]", "bond_dissociation_enthalpy_kcal_per_mol": 119.9}
{"substituent": "cyano", "molecule": "N#Cc1csc(Cl)n1", "product": "N#Cc1[c]sc(Cl)n1 + [H]", "bond_dissociation_enthalpy_kcal_per_mol": 119.9}
{"substituent": "methoxycarbonyl", "molecule": "COC(=O)c1csc(Cl)n1", "product": "COC(=O)c1[c]sc(Cl)n1 + [H]", "bond_dissociation_enthalpy_kcal_per_mol": 119.9}
{"substituent": "trifluoromethyl", "molecule": "FC(F)(F)c1csc(Cl)n1", "product": "FC(F)(F)c1[c]sc(Cl)n1 + [H]", "bond_dissociation_enthalpy_kcal_per_mol": 120.0}
{"substituent": "chloro", "molecule": "Clc1csc(Cl)n1", "product": "Clc1[c]sc(Cl)n1 + [H]", "bond_dissociation_enthalpy_kcal_per_mol": 120.0}
{"substituent": "formyl", "molecule": "O=Cc1csc(Cl)n1", "product": "O=Cc1[c]sc(Cl)n1 + [H]", "bond_dissociation_enthalpy_kcal_per_mol": 120.1}
{"substituent": "acetyl", "molecule": "CC(=O)c1csc(Cl)n1", "product": "CC(=O)c1[c]sc(Cl)n1 + [H]", "bond_dissociation_enthalpy_kcal_per_mol": 120.1}
{"substituent": "hydroxy", "molecule": "Oc1csc(Cl)n1", "product": "Oc1[c]sc(Cl)n1 + [H]", "bond_dissociation_enthalpy_kcal_per_mol": 120.5}
{"substituent": "carbamoyl", "molecule": "NC(=O)c1csc(Cl)n1", "product": "NC(=O)c1[c]sc(Cl)n1 + [H]", "bond_dissociation_enthalpy_kcal_per_mol": 120.6}
{"substituent": "methylsulfonyl", "molecule": "CS(=O)(=O)c1csc(Cl)n1", "product": "CS(=O)(=O)c1[c]sc(Cl)n1 + [H]", "bond_dissociation_enthalpy_kcal_per_mol": 120.6}
{"substituent": "fluoro", "molecule": "Fc1csc(Cl)n1", "product": "Fc1[c]sc(Cl)n1 + [H]", "bond_dissociation_enthalpy_kcal_per_mol": 120.7}
{"substituent": "carboxy", "molecule": "O=C(O)c1csc(Cl)n1", "product": "O=C(O)c1[c]sc(Cl)n1 + [H]", "bond_dissociation_enthalpy_kcal_per_mol": 120.8}
{"substituent": "nitro", "molecule": "O=[N+]([O-])c1csc(Cl)n1", "product": "O=[N+]([O-])c1[c]sc(Cl)n1 + [H]", "bond_dissociation_enthalpy_kcal_per_mol": 120.9}

## Proton affinity

{"substituent": "cyano", "molecule": "CC(=O)NN1CCC(C#N)C1", "product": "CC(=O)N[NH+]1CCC(C#N)C1", "proton_affinity_kcal_per_mol": 216.9}
{"substituent": "trifluoromethyl", "molecule": "CC(=O)NN1CCC(C(F)(F)F)C1", "product": "CC(=O)N[NH+]1CCC(C(F)(F)F)C1", "proton_affinity_kcal_per_mol": 219.0}
{"substituent": "nitro", "molecule": "CC(=O)NN1CCC([N+](=O)[O-])C1", "product": "CC(=O)N[NH+]1CCC([N+](=O)[O-])C1", "proton_affinity_kcal_per_mol": 219.6}
{"substituent": "fluoro", "molecule": "CC(=O)NN1CCC(F)C1", "product": "CC(=O)N[NH+]1CCC(F)C1", "proton_affinity_kcal_per_mol": 222.2}
{"substituent": "chloro", "molecule": "CC(=O)NN1CCC(Cl)C1", "product": "CC(=O)N[NH+]1CCC(Cl)C1", "proton_affinity_kcal_per_mol": 222.2}
{"substituent": "bromo", "molecule": "CC(=O)NN1CCC(Br)C1", "product": "CC(=O)N[NH+]1CCC(Br)C1", "proton_affinity_kcal_per_mol": 222.4}
{"substituent": "mercapto", "molecule": "CC(=O)NN1CCC(S)C1", "product": "CC(=O)N[NH+]1CCC(S)C1", "proton_affinity_kcal_per_mol": 223.5}
{"substituent": "hydroxy", "molecule": "CC(=O)NN1CCC(O)C1", "product": "CC(=O)N[NH+]1CCC(O)C1", "proton_affinity_kcal_per_mol": 224.5}
{"substituent": "H", "molecule": "CC(=O)NN1CCCC1", "product": "CC(=O)N[NH+]1CCCC1", "proton_affinity_kcal_per_mol": 224.6}
{"substituent": "ethynyl", "molecule": "C#CC1CCN(NC(C)=O)C1", "product": "C#CC1CC[NH+](NC(C)=O)C1", "proton_affinity_kcal_per_mol": 224.8}
{"substituent": "vinyl", "molecule": "C=CC1CCN(NC(C)=O)C1", "product": "C=CC1CC[NH+](NC(C)=O)C1", "proton_affinity_kcal_per_mol": 225.5}
{"substituent": "phenyl", "molecule": "CC(=O)NN1CCC(c2ccccc2)C1", "product": "CC(=O)N[NH+]1CCC(c2ccccc2)C1", "proton_affinity_kcal_per_mol": 225.9}
{"substituent": "methyl", "molecule": "CC(=O)NN1CCC(C)C1", "product": "CC(=O)N[NH+]1CCC(C)C1", "proton_affinity_kcal_per_mol": 226.1}
{"substituent": "dimethylamino", "molecule": "CC(=O)NN1CCC(N(C)C)C1", "product": "CC(=O)N[NH+]1CCC(N(C)C)C1", "proton_affinity_kcal_per_mol": 226.2}
{"substituent": "methylsulfonyl", "molecule": "CC(=O)NN1CCC(S(C)(=O)=O)C1", "product": "CC(=O)N[NH+]1CCC(S(C)(=O)=O)C1", "proton_affinity_kcal_per_mol": 226.5}
{"substituent": "ethyl", "molecule": "CCC1CCN(NC(C)=O)C1", "product": "CCC1CC[NH+](NC(C)=O)C1", "proton_affinity_kcal_per_mol": 226.6}
{"substituent": "cyclopropyl", "molecule": "CC(=O)NN1CCC(C2CC2)C1", "product": "CC(=O)N[NH+]1CCC(C2CC2)C1", "proton_affinity_kcal_per_mol": 226.6}
{"substituent": "isopropyl", "molecule": "CC(=O)NN1CCC(C(C)C)C1", "product": "CC(=O)N[NH+]1CCC(C(C)C)C1", "proton_affinity_kcal_per_mol": 226.9}
{"substituent": "formyl", "molecule": "CC(=O)NN1CCC(C=O)C1", "product": "CC(=O)N[NH+]1CCC(C=O)C1", "proton_affinity_kcal_per_mol": 227.1}
{"substituent": "methylthio", "molecule": "CSC1CCN(NC(C)=O)C1", "product": "CSC1CC[NH+](NC(C)=O)C1", "proton_affinity_kcal_per_mol": 227.5}
{"substituent": "acetoxy", "molecule": "CC(=O)NN1CCC(OC(C)=O)C1", "product": "CC(=O)N[NH+]1CCC(OC(C)=O)C1", "proton_affinity_kcal_per_mol": 227.6}
{"substituent": "tert-butyl", "molecule": "CC(=O)NN1CCC(C(C)(C)C)C1", "product": "CC(=O)N[NH+]1CCC(C(C)(C)C)C1", "proton_affinity_kcal_per_mol": 227.6}
{"substituent": "carboxy", "molecule": "CC(=O)NN1CCC(C(=O)O)C1", "product": "CC(=O)N[NH+]1CCC(C(=O)O)C1", "proton_affinity_kcal_per_mol": 228.4}
{"substituent": "methoxy", "molecule": "COC1CCN(NC(C)=O)C1", "product": "COC1CC[NH+](NC(C)=O)C1", "proton_affinity_kcal_per_mol": 229.7}
{"substituent": "amino", "molecule": "CC(=O)NN1CCC(N)C1", "product": "CC(=O)N[NH+]1CCC(N)C1", "proton_affinity_kcal_per_mol": 229.7}
{"substituent": "benzyl", "molecule": "CC(=O)NN1CCC(Cc2ccccc2)C1", "product": "CC(=O)N[NH+]1CCC(Cc2ccccc2)C1", "proton_affinity_kcal_per_mol": 230.7}
{"substituent": "acetyl", "molecule": "CC(=O)NN1CCC(C(C)=O)C1", "product": "CC(=O)N[NH+]1CCC(C(C)=O)C1", "proton_affinity_kcal_per_mol": 230.8}
{"substituent": "methoxycarbonyl", "molecule": "COC(=O)C1CCN(NC(C)=O)C1", "product": "COC(=O)C1CC[NH+](NC(C)=O)C1", "proton_affinity_kcal_per_mol": 231.1}
{"substituent": "carbamoyl", "molecule": "CC(=O)NN1CCC(C(N)=O)C1", "product": "CC(=O)N[NH+]1CCC(C(N)=O)C1", "proton_affinity_kcal_per_mol": 231.9}
{"substituent": "hydroxymethyl", "molecule": "CC(=O)NN1CCC(CO)C1", "product": "CC(=O)N[NH+]1CCC(CO)C1", "proton_affinity_kcal_per_mol": 232.4}
{"substituent": "acetamido", "molecule": "CC(=O)NC1CCN(NC(C)=O)C1", "product": "CC(=O)NC1CC[NH+](NC(C)=O)C1", "proton_affinity_kcal_per_mol": 234.2}
{"substituent": "aminomethyl", "molecule": "CC(=O)NN1CCC(CN)C1", "product": "CC(=O)N[NH+]1CCC(CN)C1", "proton_affinity_kcal_per_mol": 235.5}